Distorted molecules: computed positions (Å), relaxed positions (Å), forces (eV/Å, ±0.009) and work on the way back, half of force times distance (eV); atoms in the order of the SMILES, hydrogens last

## C=C[C@@H]([SiH3])OC/C=C/F

C1: at (0.16, -0.63, 2.26); relaxed (0.20, -0.57, 2.29); force (2.44, 2.80, 1.25); work (0.15)
C2: at (-0.21, -1.19, 1.16); relaxed (-0.14, -1.11, 1.11); force (4.75, 5.48, -2.88); work (0.46)
C3: at (0.45, -0.70, -0.14); relaxed (0.46, -0.71, -0.20); force (-1.44, 0.10, -1.04); work (0.02)
Si4: at (1.57, -2.05, -0.77); relaxed (1.62, -2.05, -0.86); force (1.35, 0.96, -2.31); work (0.14)
O5: at (-0.59, -0.45, -1.19); relaxed (-0.53, -0.52, -1.21); force (3.09, -3.54, 0.37); work (0.21)
C6: at (-1.43, 0.56, -0.91); relaxed (-1.41, 0.56, -0.95); force (0.36, 2.52, -0.84); work (0.02)
C7: at (-0.72, 1.90, -1.04); relaxed (-0.74, 1.89, -1.04); force (-0.28, 0.52, 2.75); work (0.00)
C8: at (-0.56, 2.69, 0.06); relaxed (-0.64, 2.68, 0.02); force (-2.21, -2.68, -1.19); work (0.13)
F9: at (-0.07, 3.90, -0.08); relaxed (-0.04, 3.87, -0.04); force (0.65, 0.97, 0.64); work (0.01)
H10: at (0.92, 0.19, 2.34); relaxed (0.91, 0.23, 2.35); force (-0.96, -0.92, -0.68); work (-0.02)
H11: at (-0.17, -0.88, 3.19); relaxed (-0.22, -0.94, 3.22); force (-1.16, -1.10, 2.53); work (0.10)
H12: at (-0.81, -1.92, 1.05); relaxed (-0.87, -1.91, 1.07); force (-4.42, -5.11, -0.49); work (0.10)
H13: at (1.04, 0.23, -0.14); relaxed (1.04, 0.22, -0.05); force (-0.30, -0.38, 0.97); work (0.05)
H14: at (0.87, -3.28, -1.01); relaxed (0.88, -3.32, -0.95); force (-0.37, -0.65, 0.13); work (0.02)
H15: at (2.76, -2.21, 0.10); relaxed (2.74, -2.21, 0.08); force (-0.22, -0.04, 0.18); work (0.00)
H16: at (2.16, -1.59, -2.19); relaxed (2.12, -1.66, -2.19); force (-0.63, -0.46, 1.47); work (0.03)
H17: at (-1.88, 0.45, 0.03); relaxed (-1.88, 0.44, 0.03); force (-0.85, 0.10, 1.24); work (0.00)
H18: at (-2.13, 0.48, -1.71); relaxed (-2.19, 0.47, -1.71); force (-1.11, 0.25, -0.27); work (0.03)
H19: at (-0.27, 2.13, -1.99); relaxed (-0.31, 2.19, -1.98); force (0.08, 0.27, -0.30); work (0.01)
H20: at (-1.07, 2.40, 1.06); relaxed (-1.02, 2.45, 1.00); force (1.21, 0.91, -1.52); work (0.10)

Sum of the work: 1.55 eV. Energy above the relaxed shape: 1.54 eV

## C#CC(=O)CC(=O)c1ccncc1

C1: at (-3.64, 0.28, 1.49); relaxed (-3.55, 0.27, 1.44); force (8.30, -6.86, -10.86); work (0.68)
C2: at (-2.88, -0.36, 0.54); relaxed (-2.92, -0.27, 0.56); force (-8.07, 6.97, 9.42); work (0.57)
C3: at (-2.15, -0.86, -0.53); relaxed (-2.11, -0.92, -0.44); force (8.01, -1.91, 31.00); work (1.61)
O4: at (-2.35, -0.90, -1.51); relaxed (-2.33, -0.81, -1.63); force (-6.43, -0.52, -32.61); work (1.87)
C5: at (-0.99, -1.74, 0.17); relaxed (-0.96, -1.76, 0.09); force (0.91, -3.63, -5.29); work (0.26)
C6: at (-0.01, -1.06, 0.91); relaxed (0.03, -0.92, 0.89); force (1.80, 4.40, -3.79); work (0.38)
O7: at (-0.01, -1.00, 2.05); relaxed (0.10, -1.03, 2.09); force (0.06, -0.95, 7.64); work (0.17)
C8: at (0.83, 0.04, 0.26); relaxed (0.91, 0.03, 0.14); force (-0.51, -0.54, -8.04); work (0.46)
C9: at (0.71, 0.27, -1.27); relaxed (0.85, 0.19, -1.24); force (1.10, -0.80, 1.05); work (0.12)
C10: at (1.66, 1.13, -1.87); relaxed (1.72, 1.10, -1.84); force (-0.96, -1.30, 5.16); work (0.07)
N11: at (2.60, 1.81, -1.17); relaxed (2.61, 1.83, -1.16); force (0.81, 1.75, -3.86); work (0.00)
C12: at (2.71, 1.75, 0.09); relaxed (2.65, 1.66, 0.16); force (-3.59, -3.55, 0.52); work (0.29)
C13: at (1.84, 0.79, 0.70); relaxed (1.83, 0.79, 0.86); force (0.50, 0.38, 7.53); work (0.60)
H14: at (-4.13, 0.71, 2.21); relaxed (-4.12, 0.75, 2.20); force (-2.44, 2.06, 3.74); work (0.01)
H15: at (-0.51, -2.38, -0.72); relaxed (-0.48, -2.25, -0.75); force (-0.70, 1.88, 1.31); work (0.09)
H16: at (-1.30, -2.60, 0.72); relaxed (-1.36, -2.50, 0.78); force (-1.32, -0.24, 1.14); work (0.06)
H17: at (0.12, -0.35, -1.98); relaxed (0.16, -0.36, -1.85); force (0.17, 0.74, 1.04); work (0.07)
H18: at (1.62, 1.29, -2.86); relaxed (1.70, 1.25, -2.91); force (0.09, 0.55, -3.58); work (0.08)
H19: at (3.34, 2.31, 0.68); relaxed (3.38, 2.26, 0.69); force (1.59, 1.20, 0.84); work (0.01)
H20: at (1.85, 0.68, 1.89); relaxed (1.90, 0.68, 1.93); force (0.69, 0.39, -2.35); work (-0.03)

Sum of the work: 7.38 eV. Energy above the relaxed shape: 7.14 eV